**Heats of reaction (computed, isolated molecules, 298.15 K, from a machine-learned potential, ±0.7 kcal/mol)**

reaction: type | heat of reaction (kcal/mol) | ΔG (kcal/mol)
CCCC(=O)Nc1ccccc1 + methane, C -> ethane, CC + CCC(=O)Nc1ccccc1: exchange of groups with methane | 2.9 | 1.5
CCCC(=O)Nc1ccccc1 + nitric acid, O[N+](=O)[O-] -> CCCC(=O)Nc1ccc([N+](=O)[O-])cc1 + water, O: nitration of the aromatic ring with nitric acid | -31.3 | -29.7
CCCC(=O)Nc1ccccc1 + methane, C -> butane, CCCC + O=CNc1ccccc1: exchange of groups with methane | 9.0 | 7.1
CCCC(=O)Nc1ccccc1 + chlorine, ClCl -> CCCC(=O)Nc1cccc(Cl)c1 + hydrogen chloride, Cl: chlorination of the aromatic ring | -29.4 | -28.7
CCCSCC(C)=O + water, O -> CCCSCC(C)(O)O: hydration of the carbonyl group | -6.8 | 5.9
CCCSCC(C)=O + hydroxylamine, NO -> CCCSCC(C)=NO + water, O: oxime formation | -11.5 | -9.9
CCCSCC(C)=O + hydrogen peroxide, OO -> CCCS(=O)CC(C)=O + water, O: oxidation of the sulfur atom with hydrogen peroxide | -51.6 | -49.6
CCCSCC(C)=O + chlorine, ClCl -> CCCSCC(=O)CCl + hydrogen chloride, Cl: chlorination of a saturated carbon | -24.8 | -23.6